Vibrations, calculated (isolated molecules, harmonic):

**CP(C)[C@H]1CCC[C@@H]([N+](=O)[O-])[C@@H]1F, C8H15FNO2P**

Harmonic vibrations (cm^-1): 40, 45, 65, 113, 121, 180, 190, 211, 224, 248, 254, 276, 304, 312, 322, 407, 441, 452, 546, 555, 690, 711, 726, 742, 788, 836, 860, 870, 881, 890, 923, 950, 972, 993, 999, 1080, 1084, 1112, 1128, 1150, 1167, 1200, 1260, 1275, 1296, 1318, 1321, 1334, 1348, 1369, 1378, 1387, 1388, 1403, 1417, 1465, 1471, 1476, 1488, 1494, 1497, 1510, 1618, 2999, 3022, 3026, 3030, 3036, 3051, 3078, 3092, 3103, 3105, 3110, 3112, 3122, 3134, 3154
Zero-point energy: 145.5 kcal/mol
Entropy at 298.15 K (vibrations below 60 cm^-1 counted as 60): 493.2 J/(mol K)
Rotational constants (GHz): 1.243, 0.444, 0.360

**CP(C)[C@H]1CCC[C@]1(C)C#CC1([Si](C)(C)C)CC1, C16H29PSi**

Harmonic vibrations (cm^-1): 17, 22, 27, 40, 43, 96, 107, 114, 136, 151, 156, 161, 171, 176, 180, 193, 203, 208, 210, 212, 228, 232, 236, 255, 278, 300, 318, 342, 362, 391, 442, 500, 536, 554, 575, 620, 643, 678, 680, 692, 698, 703, 726, 761, 765, 782, 797, 827, 830, 852, 858, 863, 865, 871, 875, 890, 925, 939, 943, 955, 966, 976, 1011, 1027, 1044, 1054, 1060, 1083, 1093, 1139, 1184, 1198, 1209, 1234, 1253, 1256, 1281, 1284, 1286, 1293, 1304, 1314, 1318, 1326, 1329, 1342, 1363, 1414, 1455, 1458, 1460, 1463, 1464, 1466, 1467, 1475, 1477, 1480, 1480, 1487, 1490, 1501, 1504, 1506, 1521, 2286, 2999, 3019, 3023, 3024, 3026, 3028, 3038, 3040, 3046, 3065, 3090, 3100, 3107, 3107, 3107, 3109, 3110, 3111, 3112, 3114, 3115, 3120, 3126, 3128, 3133, 3139, 3142, 3227, 3240
Zero-point energy: 255.9 kcal/mol
Entropy at 298.15 K (vibrations below 60 cm^-1 counted as 60): 680.1 J/(mol K)
Rotational constants (GHz): 0.525, 0.194, 0.181

**CP(C)[C@H]1CCC[C@H]1/C(=N/O)NO, C8H17N2O2P**

Harmonic vibrations (cm^-1): 37, 74, 91, 123, 151, 164, 185, 198, 210, 232, 248, 254, 280, 285, 336, 348, 371, 407, 474, 507, 598, 618, 652, 688, 713, 722, 736, 749, 832, 855, 870, 874, 909, 923, 939, 942, 970, 983, 1009, 1041, 1055, 1106, 1118, 1158, 1204, 1236, 1263, 1291, 1300, 1316, 1320, 1329, 1335, 1342, 1348, 1358, 1430, 1458, 1467, 1469, 1479, 1483, 1495, 1496, 1499, 1515, 1698, 3030, 3032, 3035, 3038, 3046, 3059, 3065, 3099, 3105, 3117, 3118, 3121, 3127, 3137, 3524, 3566, 3862
Zero-point energy: 160.5 kcal/mol
Entropy at 298.15 K (vibrations below 60 cm^-1 counted as 60): 498.9 J/(mol K)
Rotational constants (GHz): 0.831, 0.605, 0.497

**CP(C)[C@H]1CCC[C@H]1/C(=N\O)NO, C8H17N2O2P**

Harmonic vibrations (cm^-1): 32, 53, 95, 107, 129, 155, 188, 196, 207, 210, 214, 252, 267, 281, 296, 330, 340, 352, 393, 485, 577, 605, 655, 694, 716, 736, 766, 812, 827, 835, 864, 880, 895, 912, 942, 963, 968, 984, 1038, 1049, 1058, 1072, 1116, 1166, 1199, 1231, 1246, 1277, 1303, 1312, 1318, 1322, 1332, 1337, 1357, 1387, 1418, 1458, 1466, 1468, 1476, 1481, 1491, 1497, 1516, 1543, 1696, 2997, 3022, 3024, 3048, 3048, 3072, 3093, 3107, 3111, 3112, 3113, 3126, 3126, 3130, 3434, 3627, 3852
Zero-point energy: 160.0 kcal/mol
Entropy at 298.15 K (vibrations below 60 cm^-1 counted as 60): 510.2 J/(mol K)
Rotational constants (GHz): 0.892, 0.518, 0.467

**CP(C)[C@H]1CCC[C@@H]1CN, C8H18NP**

Harmonic vibrations (cm^-1): 60, 72, 94, 160, 165, 194, 213, 229, 234, 267, 276, 283, 322, 416, 456, 546, 637, 683, 722, 728, 823, 837, 852, 870, 882, 900, 916, 935, 963, 964, 978, 1029, 1056, 1074, 1098, 1122, 1134, 1198, 1218, 1238, 1266, 1275, 1303, 1313, 1325, 1329, 1341, 1352, 1356, 1379, 1430, 1466, 1469, 1477, 1482, 1493, 1495, 1511, 1518, 1660, 2957, 3006, 3007, 3019, 3020, 3023, 3040, 3047, 3072, 3082, 3095, 3106, 3108, 3110, 3125, 3127, 3504, 3590
Zero-point energy: 158.9 kcal/mol
Entropy at 298.15 K (vibrations below 60 cm^-1 counted as 60): 454.5 J/(mol K)
Rotational constants (GHz): 1.498, 0.838, 0.602

**CP(C)[C@H]1CCC[C@@H]1F, C7H14FP**

Harmonic vibrations (cm^-1): 42, 73, 130, 188, 191, 212, 217, 260, 288, 304, 391, 431, 564, 656, 692, 731, 823, 826, 851, 867, 885, 912, 933, 937, 952, 965, 990, 1041, 1074, 1103, 1147, 1209, 1228, 1241, 1299, 1312, 1319, 1332, 1342, 1353, 1370, 1385, 1466, 1469, 1477, 1478, 1481, 1495, 1511, 3020, 3024, 3026, 3046, 3047, 3060, 3077, 3106, 3112, 3113, 3115, 3123, 3125, 3128
Zero-point energy: 125.2 kcal/mol
Entropy at 298.15 K (vibrations below 60 cm^-1 counted as 60): 420.8 J/(mol K)
Rotational constants (GHz): 2.152, 0.978, 0.780